**Reaction thermochemistry, computed (gas phase, 298.15 K, ±0.6 kcal/mol)**

reaction,reaction enthalpy (kcal/mol)
C#CC(C)CN(C)C + ClCl ⇌ C#CC(CCl)CN(C)C + Cl,-28.0
C#CC(C)CN(C)C + ClCl ⇌ C#CC(C)CN(C)CCl + Cl,-34.1
C#CC(C)CS + [H][H] ⇌ C=CC(C)CS,-40.4
C#CC(C)CS + C ⇌ C#CC(C)C + CS,3.9
C#CC(C)CS(C)(=O)=O + C ⇌ C#CCC + CCS(C)(=O)=O,2.8
C#CC(C)CS(C)(=O)=O + C ⇌ C#CC(C)C + CS(C)(=O)=O,2.3